# Isomers (computed, gas phase, 298.15 K)

## C13H17NO (±1 kJ/mol)

isomer: enthalpy above the lowest of these (kJ/mol)
- CC(C)(C)/C=C\c1cccc(C(N)=O)c1: 23
- CC(C)(C)/C=C/c1cccc(C(N)=O)c1: 0

## C10H12ClNO2 (±3 kJ/mol)

- CC(C)N(C(=O)O)c1ccc(Cl)cc1: 0
- COC(=O)c1ccc(N(C)C)c(Cl)c1: 101
- CN(C)c1cccc(C(=O)OCCl)c1: 97
- Cc1ccc(N[C@@H](CCl)C(=O)O)cc1: 26
- CN(C)COC(=O)c1cccc(Cl)c1: 85

## C11H9F3O3 (±3 kJ/mol)

- CC(=O)OCC(=O)c1cccc(C(F)(F)F)c1: 12
- O=C(CCO)C(=O)c1ccc(C(F)(F)F)cc1: 79
- CC(=O)c1cccc(C(=O)OCC(F)(F)F)c1: 0
- CC(=O)Oc1cccc(/C=C\OC(F)(F)F)c1: 68
- CC(=O)COC(=O)c1cccc(C(F)(F)F)c1: 11
- CC(=O)Oc1cccc(C(=O)CC(F)(F)F)c1: 11
- COCC(=O)C(=O)c1ccc(C(F)(F)F)cc1: 139
- COC(=O)c1cccc(C(=O)CC(F)(F)F)c1: 8
- COC(=O)CC(=O)c1ccc(C(F)(F)F)cc1: 22
- CC(=O)Oc1cc(C(C)=O)cc(C(F)(F)F)c1: 3
- CC(=O)O/C=C\c1cccc(OC(F)(F)F)c1: 60
- COC(=O)CC(=O)c1cccc(C(F)(F)F)c1: 22

## C10H11NO2S (±1 kJ/mol)

- CSC(=O)/C=C/[C@@H](O)c1ccncc1: 1
- CSC(=O)/C=C\[C@@H](O)c1ccncc1: 0

## C8H11NO3S2 (±1 kJ/mol)

- CCO[C@@H]1CSS[C@@]1(C#CO)C(N)=O: 0
- CCO[C@@H]1CSS[C@]1(C#CO)C(N)=O: 7

## C7H12O3Si (±0.9 kJ/mol)

- C=C[C@@H](OC(=O)C[SiH3])[C@H]1CO1: 2
- C=C[C@@H](OC(=O)C[SiH3])[C@@H]1CO1: 0